Electron affinities of radicals (calculated, isolated molecules, 298.15 K, from a machine-learned potential, ±2 kJ/mol)

{"radical": "[CH2]C(=O)NC(=C)C=CB(O)O", "anion": "C=C(C=CB(O)O)NC([CH2-])=O", "electron_affinity_kj_per_mol": 202.3}
{"radical": "C=C(C)C=C[S]", "anion": "C=C(C)C=C[S-]", "electron_affinity_kj_per_mol": 214.5}
{"radical": "C=C(C=CC#N)C[O]", "anion": "C=C(C=CC#N)C[O-]", "electron_affinity_kj_per_mol": 251.0}
{"radical": "[CH2]S(=O)(=O)C(=C)C=CBr", "anion": "C=C(C=CBr)S([CH2-])(=O)=O", "electron_affinity_kj_per_mol": 251.6}
{"radical": "C=C(C=CC(C)(C)C)B([O])O", "anion": "C=C(C=CC(C)(C)C)B([O-])O", "electron_affinity_kj_per_mol": 308.3}
{"radical": "C=C(C=CB(O)O)[N]C(C)=O", "anion": "C=C(C=CB(O)O)[N-]C(C)=O", "electron_affinity_kj_per_mol": 315.3}
{"radical": "C=C(C=CC(C)(C)C)C([O])=O", "anion": "C=C(C=CC(C)(C)C)C(=O)[O-]", "electron_affinity_kj_per_mol": 338.5}
{"radical": "C=C(C=CB([O])O)NC(C)=O", "anion": "C=C(C=CB([O-])O)NC(C)=O", "electron_affinity_kj_per_mol": 406.3}